Effects of one substituent (computed, isolated molecules, 298.15 K, machine-learned potential, ±0.5 kcal/mol):

**Bond dissociation enthalpy**

substituent: molecule | product | bond dissociation enthalpy (kcal/mol)
amino: CC(C)C(N)C(=O)OCN | CC(C)C([NH])C(=O)OCN + [H] | 101.2
formyl: CC(C)C(N)C(=O)OCC=O | CC(C)C([NH])C(=O)OCC=O + [H] | 101.3
cyclopropyl: CC(C)C(N)C(=O)OCC1CC1 | CC(C)C([NH])C(=O)OCC1CC1 + [H] | 100.3
ethynyl: C#CCOC(=O)C(N)C(C)C | C#CCOC(=O)C([NH])C(C)C + [H] | 100.9
chloro: CC(C)C(N)C(=O)OCCl | CC(C)C([NH])C(=O)OCCl + [H] | 100.3
dimethylamino: CC(C)C(N)C(=O)OCN(C)C | CC(C)C([NH])C(=O)OCN(C)C + [H] | 102.4
carboxy: CC(C)C(N)C(=O)OCC(=O)O | CC(C)C([NH])C(=O)OCC(=O)O + [H] | 101.5
benzyl: CC(C)C(N)C(=O)OCCc1ccccc1 | CC(C)C([NH])C(=O)OCCc1ccccc1 + [H] | 101.7
trifluoromethyl: CC(C)C(N)C(=O)OCC(F)(F)F | CC(C)C([NH])C(=O)OCC(F)(F)F + [H] | 101.3
tert-butyl: CC(C)C(N)C(=O)OCC(C)(C)C | CC(C)C([NH])C(=O)OCC(C)(C)C + [H] | 100.5
methyl: CCOC(=O)C(N)C(C)C | CCOC(=O)C([NH])C(C)C + [H] | 100.6
methoxycarbonyl: COC(=O)COC(=O)C(N)C(C)C | COC(=O)COC(=O)C([NH])C(C)C + [H] | 100.8
methylsulfonyl: CC(C)C(N)C(=O)OCS(C)(=O)=O | CC(C)C([NH])C(=O)OCS(C)(=O)=O + [H] | 101.4
ethyl: CCCOC(=O)C(N)C(C)C | CCCOC(=O)C([NH])C(C)C + [H] | 100.5
nitro: CC(C)C(N)C(=O)OC[N+](=O)[O-] | CC(C)C([NH])C(=O)OC[N+](=O)[O-] + [H] | 101.6
aminomethyl: CC(C)C(N)C(=O)OCCN | CC(C)C([NH])C(=O)OCCN + [H] | 100.4
mercapto: CC(C)C(N)C(=O)OCS | CC(C)C([NH])C(=O)OCS + [H] | 100.9
acetyl: CC(=O)COC(=O)C(N)C(C)C | CC(=O)COC(=O)C([NH])C(C)C + [H] | 101.0
phenyl: CC(C)C(N)C(=O)OCc1ccccc1 | CC(C)C([NH])C(=O)OCc1ccccc1 + [H] | 100.5
acetoxy: CC(=O)OCOC(=O)C(N)C(C)C | CC(=O)OCOC(=O)C([NH])C(C)C + [H] | 101.5

**Deprotonation enthalpy**

substituent: molecule | product | deprotonation enthalpy (kcal/mol)
dimethylamino: CN(C)c1cc2cccc(CO)c2[nH]1 | CN(C)c1cc2cccc(CO)c2[n-]1 | 340.2
hydroxy: OCc1cccc2cc(O)[nH]c12 | OCc1cccc2cc(O)[n-]c12 | 335.9
acetoxy: CC(=O)Oc1cc2cccc(CO)c2[nH]1 | CC(=O)Oc1cc2cccc(CO)c2[n-]1 | 332.3
acetamido: CC(=O)Nc1cc2cccc(CO)c2[nH]1 | CC(=O)Nc1cc2cccc(CO)c2[n-]1 | 333.6
isopropyl: CC(C)c1cc2cccc(CO)c2[nH]1 | CC(C)c1cc2cccc(CO)c2[n-]1 | 341.6
cyclopropyl: OCc1cccc2cc(C3CC3)[nH]c12 | OCc1cccc2cc(C3CC3)[n-]c12 | 340.5
cyano: N#Cc1cc2cccc(CO)c2[nH]1 | N#Cc1cc2cccc(CO)c2[n-]1 | 327.9
ethyl: CCc1cc2cccc(CO)c2[nH]1 | CCc1cc2cccc(CO)c2[n-]1 | 342.2
mercapto: OCc1cccc2cc(S)[nH]c12 | OCc1cccc2cc(S)[n-]c12 | 336.8
benzyl: OCc1cccc2cc(Cc3ccccc3)[nH]c12 | OCc1cccc2cc(Cc3ccccc3)[n-]c12 | 341.1
methyl: Cc1cc2cccc(CO)c2[nH]1 | Cc1cc2cccc(CO)c2[n-]1 | 342.9
ethynyl: C#Cc1cc2cccc(CO)c2[nH]1 | C#Cc1cc2cccc(CO)c2[n-]1 | 337.2
nitro: O=[N+]([O-])c1cc2cccc(CO)c2[nH]1 | O=[N+]([O-])c1cc2cccc(CO)c2[n-]1 | 326.6
amino: Nc1cc2cccc(CO)c2[nH]1 | Nc1cc2cccc(CO)c2[n-]1 | 340.5
methoxycarbonyl: COC(=O)c1cc2cccc(CO)c2[nH]1 | COC(=O)c1cc2cccc(CO)c2[n-]1 | 338.0
carbamoyl: NC(=O)c1cc2cccc(CO)c2[nH]1 | NC(=O)c1cc2cccc(CO)c2[n-]1 | 332.7
aminomethyl: NCc1cc2cccc(CO)c2[nH]1 | NCc1cc2cccc(CO)c2[n-]1 | 339.9
hydroxymethyl: OCc1cc2cccc(CO)c2[nH]1 | OCc1cc2cccc(CO)c2[n-]1 | 336.7
fluoro: OCc1cccc2cc(F)[nH]c12 | OCc1cccc2cc(F)[n-]c12 | 332.8
vinyl: C=Cc1cc2cccc(CO)c2[nH]1 | C=Cc1cc2cccc(CO)c2[n-]1 | 339.9

nitro: O=C(NCBr)OC[N+](=O)[O-] | O=C(NCBr)O[CH-][N+](=O)[O-] | 340.8
methylsulfonyl: CS(=O)(=O)COC(=O)NCBr | CS(=O)(=O)[CH-]OC(=O)NCBr | 359.5
acetyl: CC(=O)COC(=O)NCBr | CC(=O)[CH-]OC(=O)NCBr | 344.1
carboxy: O=C(O)COC(=O)NCBr | O=C(O)[CH-]OC(=O)NCBr | 359.5
carbamoyl: NC(=O)COC(=O)NCBr | NC(=O)[CH-]OC(=O)NCBr | 366.6
cyano: N#CCOC(=O)NCBr | N#C[CH-]OC(=O)NCBr | 360.6
methoxycarbonyl: COC(=O)COC(=O)NCBr | COC(=O)[CH-]OC(=O)NCBr | 353.9
formyl: O=CCOC(=O)NCBr | O=C[CH-]OC(=O)NCBr | 352.4